## Calculated reaction enthalpies from bond strengths (isolated molecules, 298.15 K, bond dissociation enthalpies in kJ/mol, ±2 kJ/mol)

CSCC(C)CC(N)=O + CCl (chloromethane) → CC(N)=O (acetamide) + CSCC(C)CCl; broken C-C in CSCC(C)CC(N)=O 372.5, C-Cl in CCl (chloromethane) 349.7; formed C-C in CC(N)=O (acetamide) 366.9, C-Cl in CSCC(C)CCl 357.7; ΔH 722.2 - 724.6 = -2.4 kJ/mol

CSCC(C)CS + ClCl (chlorine) → CSCCl + CC(Cl)CS; broken C-C in CSCC(C)CS 335.2, Cl-Cl in ClCl (chlorine) 242.0; formed C-Cl in CSCCl 318.0, C-Cl in CC(Cl)CS 351.7; ΔH 577.2 - 669.7 = -92.5 kJ/mol

C#CCC(N)CC#N + O (water) → C#CCO (hydroxymethylacetylene) + N#CCCN; broken C-C in C#CCC(N)CC#N 305.3, O-H in O (water) 496.4; formed C-O in C#CCO (hydroxymethylacetylene) 337.1, C-H in N#CCCN 386.2; ΔH 801.7 - 723.3 = 78.4 kJ/mol

C#CCC(N)CC=C + CCl (chloromethane) → C=CCC (1-butene) + C#CCC(N)Cl; broken C-C in C#CCC(N)CC=C 291.7, C-Cl in CCl (chloromethane) 349.7; formed C-C in C=CCC (1-butene) 313.6, C-Cl in C#CCC(N)Cl 344.0; ΔH 641.4 - 657.6 = -16.2 kJ/mol

C#CCC(N)CC=O + N (ammonia) → NC=O (formamide) + C#CCC(C)N; broken C-C in C#CCC(N)CC=O 355.6, N-H in N (ammonia) 448.6; formed C-N in NC=O (formamide) 416.0, C-H in C#CCC(C)N 428.0; ΔH 804.2 - 844.0 = -39.8 kJ/mol

C#CCC(N)CF + ClCl (chlorine) → Cl (hydrogen chloride) + C#CC(Cl)C(N)CF; broken H-C in C#CCC(N)CF 375.2, Cl-Cl in ClCl (chlorine) 242.0; formed H-Cl in Cl (hydrogen chloride) 431.1, C-Cl in C#CC(Cl)C(N)CF 299.5; ΔH 617.2 - 730.6 = -113.4 kJ/mol

C#CCC(N)CS + C (methane) → C#CCC(C)N + CS (methanethiol); broken C-C in C#CCC(N)CS 326.8, C-H in C (methane) 438.0; formed C-C in C#CCC(C)N 351.7, C-H in CS (methanethiol) 396.7; ΔH 764.8 - 748.4 = 16.4 kJ/mol